# Enthalpies of isomers of C17H23NO2, calculated (gas phase, 298.15 K, from a machine-learned potential, ±1.3 kJ/mol)

isomer: ΔH relative to the lowest isomer listed (kJ/mol)
Cc1cccc(NC(=O)[C@@H]2OCCC[C@@H]3CCC[C@H]32)c1: 2
Cc1cccc(NC(=O)[C@@H]2OCCC[C@@H]3CCC[C@@H]32)c1: 0
Cc1cccc(NC(=O)[C@@H]2OCCC[C@H]3CCC[C@H]32)c1: 0
Cc1cccc(NC(=O)[C@@H]2OCCC[C@H]3CCC[C@@H]32)c1: 11